Computed conformers (isolated molecules, atoms numbered as in the SMILES, hydrogens last, machine-learned potential, ±0.1 kcal/mol)

**CC[C@H]1CCN[C@H]2CCCC[C@H]12**

{"conformer": "1", "shape": "C1-C2-C3-C4 56°; C2 on C3 equatorial; C8 on C7 equatorial; C11 on C12 equatorial; N6 on C7 equatorial; C3 on C12 equatorial", "delta_e_kcal_per_mol": 0.00}
{"conformer": "2", "shape": "C1-C2-C3-C4 -69°; C2 on C3 equatorial; C8 on C7 equatorial; C11 on C12 equatorial; N6 on C7 equatorial; C3 on C12 equatorial", "delta_e_kcal_per_mol": 0.06}
{"conformer": "3", "shape": "C1-C2-C3-C4 138°; C2 on C3 equatorial; C8 on C7 equatorial; C11 on C12 equatorial; N6 on C7 equatorial; C3 on C12 equatorial", "delta_e_kcal_per_mol": 1.36}
{"conformer": "4", "shape": "C1-C2-C3-C4 59°", "delta_e_kcal_per_mol": 5.83}
{"conformer": "5", "shape": "C1-C2-C3-C4 -67°", "delta_e_kcal_per_mol": 6.19}

**CC[C@H]1CCN[C@@H]2CCCC[C@H]12**

{"conformer": "1", "shape": "C1-C2-C3-C4 57°; C2 on C3 equatorial; C8 on C7 axial; C11 on C12 equatorial; N6 on C7 equatorial; C3 on C12 axial", "delta_e_kcal_per_mol": 0.00}
{"conformer": "2", "shape": "C1-C2-C3-C4 141°; C2 on C3 equatorial; C8 on C7 axial; C11 on C12 equatorial; N6 on C7 equatorial; C3 on C12 axial", "delta_e_kcal_per_mol": 1.25}
{"conformer": "3", "shape": "C1-C2-C3-C4 58°", "delta_e_kcal_per_mol": 4.84}
{"conformer": "4", "shape": "C1-C2-C3-C4 60°", "delta_e_kcal_per_mol": 5.12}
{"conformer": "5", "shape": "C1-C2-C3-C4 65°", "delta_e_kcal_per_mol": 5.15}

**CC[C@H]1CCNC[C@H]1C(=O)[C@@H]1CCCN1/C=N\O**

{"conformer": "1", "shape": "C1-C2-C3-C4 69°; C7-C8-C9-O10 118°; C8-C9-C11-C12 101°; C14-N15-C16-N17 -40°; C16-N17-O18-H41 -178°; C2 on C3 equatorial; C9 on C8 axial", "delta_e_kcal_per_mol": 0.00}
{"conformer": "2", "shape": "C1-C2-C3-C4 171°; C7-C8-C9-O10 -144°; C8-C9-C11-C12 -78°; C14-N15-C16-N17 176°; C16-N17-O18-H41 -180°; C2 on C3 equatorial; C9 on C8 axial", "delta_e_kcal_per_mol": 0.73}
{"conformer": "3", "shape": "C1-C2-C3-C4 -57°; C7-C8-C9-O10 57°; C8-C9-C11-C12 -176°; C14-N15-C16-N17 -47°; C16-N17-O18-H41 -175°; C2 on C3 equatorial; C9 on C8 axial", "delta_e_kcal_per_mol": 2.86}
{"conformer": "4", "shape": "C1-C2-C3-C4 68°; C7-C8-C9-O10 78°; C8-C9-C11-C12 -85°; C14-N15-C16-N17 178°; C16-N17-O18-H41 178°", "delta_e_kcal_per_mol": 4.81}
{"conformer": "5", "shape": "C1-C2-C3-C4 -45°; C7-C8-C9-O10 -145°; C8-C9-C11-C12 -86°; C14-N15-C16-N17 -18°; C16-N17-O18-H41 -174°; C2 on C3 equatorial; C9 on C8 axial", "delta_e_kcal_per_mol": 5.48}

**CC[C@H]1CCNC[C@@H]1C(=O)[C@H]1CCCN1/C=N\O**

{"conformer": "1", "shape": "C1-C2-C3-C4 63°; C7-C8-C9-O10 -82°; C8-C9-C11-C12 82°; C14-N15-C16-N17 179°; C16-N17-O18-H41 -179°; C2 on C3 equatorial; C9 on C8 equatorial", "delta_e_kcal_per_mol": 0.00}
{"conformer": "2", "shape": "C1-C2-C3-C4 174°; C7-C8-C9-O10 -42°; C8-C9-C11-C12 -77°; C14-N15-C16-N17 38°; C16-N17-O18-H41 179°; C2 on C3 axial; C9 on C8 axial", "delta_e_kcal_per_mol": 2.58}
{"conformer": "3", "shape": "C1-C2-C3-C4 62°; C7-C8-C9-O10 -74°; C8-C9-C11-C12 -173°; C14-N15-C16-N17 48°; C16-N17-O18-H41 175°; C2 on C3 equatorial; C9 on C8 equatorial", "delta_e_kcal_per_mol": 3.32}
{"conformer": "4", "shape": "C1-C2-C3-C4 67°; C7-C8-C9-O10 -106°; C8-C9-C11-C12 -103°; C14-N15-C16-N17 -170°; C16-N17-O18-H41 -179°; C2 on C3 axial; C9 on C8 axial", "delta_e_kcal_per_mol": 3.57}
{"conformer": "5", "shape": "C1-C2-C3-C4 63°; C7-C8-C9-O10 -88°; C8-C9-C11-C12 -135°; C14-N15-C16-N17 -174°; C16-N17-O18-H41 -178°; C2 on C3 axial; C9 on C8 axial", "delta_e_kcal_per_mol": 3.61}

**CC[C@H]1CCNC[C@H]1S(C)(=O)=O**

{"conformer": "1", "shape": "C1-C2-C3-C4 60°; C7-C8-S9-C10 -77°; C2 on C3 axial; S9 on C8 equatorial", "delta_e_kcal_per_mol": 0.00}
{"conformer": "2", "shape": "C1-C2-C3-C4 58°; C7-C8-S9-C10 176°; C2 on C3 axial; S9 on C8 equatorial", "delta_e_kcal_per_mol": 1.04}
{"conformer": "3", "shape": "C1-C2-C3-C4 -63°; C7-C8-S9-C10 -70°; C2 on C3 axial; S9 on C8 equatorial", "delta_e_kcal_per_mol": 3.33}
{"conformer": "4", "shape": "C1-C2-C3-C4 -63°; C7-C8-S9-C10 -177°; C2 on C3 axial; S9 on C8 equatorial", "delta_e_kcal_per_mol": 4.12}
{"conformer": "5", "shape": "C1-C2-C3-C4 -58°; C7-C8-S9-C10 52°; C2 on C3 axial; S9 on C8 equatorial", "delta_e_kcal_per_mol": 4.86}

**CC[C@H]1CCNC[C@H]1SCc1cnsn1**

{"conformer": "1", "shape": "C1-C2-C3-C4 71°; C7-C8-S9-C10 -137°; C8-S9-C10-C11 -59°; S9-C10-C11-C12 -71°; C2 on C3 axial; S9 on C8 equatorial", "delta_e_kcal_per_mol": 0.00}
{"conformer": "2", "shape": "C1-C2-C3-C4 72°; C7-C8-S9-C10 -169°; C8-S9-C10-C11 -83°; S9-C10-C11-C12 -49°; C2 on C3 axial; S9 on C8 equatorial", "delta_e_kcal_per_mol": 0.26}
{"conformer": "3", "shape": "C1-C2-C3-C4 59°; C7-C8-S9-C10 25°; C8-S9-C10-C11 78°; S9-C10-C11-C12 65°; C2 on C3 axial; S9 on C8 equatorial", "delta_e_kcal_per_mol": 2.16}
{"conformer": "4", "shape": "C1-C2-C3-C4 63°; C7-C8-S9-C10 -179°; C8-S9-C10-C11 169°; S9-C10-C11-C12 -58°; C2 on C3 axial; S9 on C8 equatorial", "delta_e_kcal_per_mol": 2.31}